Computed conformers (isolated molecules, atoms numbered as in the SMILES, hydrogens last, ±0.004 eV)

C=C[C@@H](OC/C=C\S)c1ccc([N+](=O)[O-])cc1:

conformer  shape                                                                                         ΔE (eV)
1          C1-C2-C3-O4 121°; C2-C3-O4-C5 -64°; C3-O4-C5-C6 -58°; O4-C5-C6-C7 -49°; C6-C7-S8-H26 9°       0.000
2          C1-C2-C3-O4 117°; C2-C3-O4-C5 -175°; C3-O4-C5-C6 57°; O4-C5-C6-C7 45°; C6-C7-S8-H26 -7°       0.009
3          C1-C2-C3-O4 1°; C2-C3-O4-C5 -167°; C3-O4-C5-C6 71°; O4-C5-C6-C7 -116°; C6-C7-S8-H26 1°        0.018
4          C1-C2-C3-O4 -131°; C2-C3-O4-C5 -151°; C3-O4-C5-C6 -71°; O4-C5-C6-C7 114°; C6-C7-S8-H26 -177°  0.042
5          C1-C2-C3-O4 -1°; C2-C3-O4-C5 -169°; C3-O4-C5-C6 -178°; O4-C5-C6-C7 92°; C6-C7-S8-H26 164°     0.043

C[C@@H](c1ccc2c(c1)CCCCC2)[C@@H]1CCSC1:

conformer  shape                                   ΔE (eV)
1          C1-C2-C3-C4 61°; C1-C2-C14-C15 177°     0.000
2          C1-C2-C3-C4 57°; C1-C2-C14-C15 176°     0.001
3          C1-C2-C3-C4 -122°; C1-C2-C14-C15 -175°  0.021
4          C1-C2-C3-C4 44°; C1-C2-C14-C15 -68°     0.049
5          C1-C2-C3-C4 -140°; C1-C2-C14-C15 -71°   0.051

C[C@@H](c1ccc2c(c1)CCCCC2)[C@H]1CCSC1:

conformer  shape                                  ΔE (eV)
1          C1-C2-C3-C4 57°; C1-C2-C14-C15 59°     0.000
2          C1-C2-C3-C4 -118°; C1-C2-C14-C15 57°   0.005
3          C1-C2-C3-C4 42°; C1-C2-C14-C15 176°    0.031
4          C1-C2-C3-C4 37°; C1-C2-C14-C15 -56°    0.063
5          C1-C2-C3-C4 -144°; C1-C2-C14-C15 -56°  0.065

C[C@@]12C[C@@H](Cl)[C@@]1(/N=C/[C@@H]1CCCc3ccccc3CC1)CNCN2:

conformer  shape                                                                                                           ΔE (eV)
1          C4-C6-N7-C8 129°; N7-C8-C9-C10 2°; C1 on C2 axial; C3 on C2 equatorial; C4 on C6 equatorial; N7 on C6 axial     0.000
2          C4-C6-N7-C8 133°; N7-C8-C9-C10 -6°                                                                              0.001
3          C4-C6-N7-C8 130°; N7-C8-C9-C10 -117°; C1 on C2 axial; C3 on C2 equatorial; C4 on C6 equatorial; N7 on C6 axial  0.020
4          C4-C6-N7-C8 -85°; N7-C8-C9-C10 131°; C1 on C2 axial; C3 on C2 equatorial; C4 on C6 equatorial; N7 on C6 axial   0.035
5          C4-C6-N7-C8 83°; N7-C8-C9-C10 -109°                                                                             0.093

C[C@@]12C[C@H](Cl)[C@@]1(/N=C/[C@@H]1CCCc3ccccc3CC1)CNCN2:

conformer  shape                                                                                                         ΔE (eV)
1          C4-C6-N7-C8 97°; N7-C8-C9-C10 127°; C1 on C2 axial; C3 on C2 equatorial; C4 on C6 equatorial; N7 on C6 axial  0.000
2          C4-C6-N7-C8 90°; N7-C8-C9-C10 5°                                                                              0.268
3          C4-C6-N7-C8 88°; N7-C8-C9-C10 116°                                                                            0.290
4          C4-C6-N7-C8 90°; N7-C8-C9-C10 15°                                                                             0.291
5          C4-C6-N7-C8 87°; N7-C8-C9-C10 -118°                                                                           0.314

CO/C(CC1CCC1)=N/Cc1ccc(C#N)cc1:

conformer  shape                                                                                          ΔE (eV)
1          C1-O2-C3-C4 -177°; O2-C3-C4-C5 87°; C3-C4-C5-C6 -68°; C3-N9-C10-C11 168°; N9-C10-C11-C12 3°    0.000
2          C1-O2-C3-C4 -178°; O2-C3-C4-C5 71°; C3-C4-C5-C6 72°; C3-N9-C10-C11 179°; N9-C10-C11-C12 -174°  0.007
3          C1-O2-C3-C4 177°; O2-C3-C4-C5 -89°; C3-C4-C5-C6 67°; C3-N9-C10-C11 90°; N9-C10-C11-C12 36°     0.011
4          C1-O2-C3-C4 178°; O2-C3-C4-C5 -70°; C3-C4-C5-C6 -174°; C3-N9-C10-C11 86°; N9-C10-C11-C12 36°   0.017
5          C1-O2-C3-C4 -179°; O2-C3-C4-C5 71°; C3-C4-C5-C6 -71°; C3-N9-C10-C11 84°; N9-C10-C11-C12 48°    0.020